Enthalpies of homolysis, computed (isolated molecules, 298.15 K, some bonds left out, from a machine-learned potential, ±2 kJ/mol):

**CSc1cnc(C(C)=O)nc1**

bond  radicals formed               enthalpy of homolysis (kJ/mol)
C-S   [CH3] + CC(=O)c1ncc([S])cn1   289
C-S   C[S] + CC(=O)c1nc[c]cn1       369
C-C   CSc1cn[c]nc1 + C[C]=O         386
C-H   [CH2]Sc1cnc(C(C)=O)nc1 + [H]  397
C-H   CSc1[c]nc(C(C)=O)nc1 + [H]    440
C-H   [CH2]C(=O)c1ncc(SC)cn1 + [H]  399

**CSCC=NCBr**

bond  radicals formed      enthalpy of homolysis (kJ/mol)
C-S   [CH3] + [S]CC=NCBr   317
C-S   C[S] + [CH2]C=NCBr   263
C-C   [CH2]SC + [CH]=NCBr  359
C-N   CSCC=[N] + [CH2]Br   313
C-Br  [CH2]N=CCSC + [Br]   244
C-H   [CH2]SCC=NCBr + [H]  397
C-H   CS[CH]C=NCBr + [H]   349
C-H   CSC[C]=NCBr + [H]    416
C-H   CSCC=N[CH]Br + [H]   364

**CC(C)(CC(N)=O)c1noc(N(O)CN)n1**

bond  radicals formed                           enthalpy of homolysis (kJ/mol)
C-C   [CH3] + C[C](CC(N)=O)c1noc(N(O)CN)n1      322
C-C   C[C](C)c1noc(N(O)CN)n1 + [CH2]C(N)=O      316
C-C   [CH2]C(C)(C)c1noc(N(O)CN)n1 + N[C]=O      376
C-N   CC(C)(C[C]=O)c1noc(N(O)CN)n1 + [NH2]      420
C-C   C[C](C)CC(N)=O + NCN(O)c1n[c]no1          464
C-N   CC(C)(CC(N)=O)c1n[c]on1 + NC[N]O          395
N-O   CC(C)(CC(N)=O)c1noc([N]CN)n1 + [OH]       239
C-N   CC(C)(CC(N)=O)c1noc([N]O)n1 + [CH2]N      277
C-N   [CH2]N(O)c1nc(C(C)(C)CC(N)=O)no1 + [NH2]  361
C-H   [CH2]C(C)(CC(N)=O)c1noc(N(O)CN)n1 + [H]   433
C-H   CC(C)([CH]C(N)=O)c1noc(N(O)CN)n1 + [H]    414
N-H   CC(C)(CC([NH])=O)c1noc(N(O)CN)n1 + [H]    476
O-H   CC(C)(CC(N)=O)c1noc(N([O])CN)n1 + [H]     324
C-H   CC(C)(CC(N)=O)c1noc(N(O)[CH]N)n1 + [H]    401
N-H   CC(C)(CC(N)=O)c1noc(N(O)C[NH])n1 + [H]    440

**COC(=O)c1ccnc(Cc2ccccc2)c1**

bond  radicals formed                       enthalpy of homolysis (kJ/mol)
C-O   [CH3] + [O]C(=O)c1ccnc(Cc2ccccc2)c1   370
C-O   C[O] + O=[C]c1ccnc(Cc2ccccc2)c1       424
C-C   CO[C]=O + [c]1ccnc(Cc2ccccc2)c1       443
C-C   COC(=O)c1c[c]ncc1 + [CH2]c1ccccc1     368
C-C   [CH2]c1cc(C(=O)OC)ccn1 + [c]1ccccc1   385
C-H   [CH2]OC(=O)c1ccnc(Cc2ccccc2)c1 + [H]  416
C-H   COC(=O)c1[c]cnc(Cc2ccccc2)c1 + [H]    480
C-H   COC(=O)c1c[c]nc(Cc2ccccc2)c1 + [H]    451
C-H   COC(=O)c1ccnc([CH]c2ccccc2)c1 + [H]   342
C-H   COC(=O)c1ccnc(Cc2[c]cccc2)c1 + [H]    470
C-H   COC(=O)c1ccnc(Cc2c[c]ccc2)c1 + [H]    471
C-H   COC(=O)c1ccnc(Cc2cc[c]cc2)c1 + [H]    472
C-H   COC(=O)c1[c]c(Cc2ccccc2)ncc1 + [H]    477

**C#Cc1nc2ccc(-c3ccccc3)cc2[nH]1**

bond  radicals formed                         enthalpy of homolysis (kJ/mol)
C-C   [C]#C + [c]1nc2ccc(-c3ccccc3)cc2[nH]1   594
C-C   C#Cc1nc2cc[c]cc2[nH]1 + [c]1ccccc1      495
C-H   [C]#Cc1nc2ccc(-c3ccccc3)cc2[nH]1 + [H]  539
C-H   C#Cc1nc2[c]cc(-c3ccccc3)cc2[nH]1 + [H]  480
C-H   C#Cc1nc2c[c]c(-c3ccccc3)cc2[nH]1 + [H]  473
C-H   C#Cc1nc2ccc(-c3[c]cccc3)cc2[nH]1 + [H]  470
C-H   C#Cc1nc2ccc(-c3c[c]ccc3)cc2[nH]1 + [H]  471
C-H   C#Cc1nc2ccc(-c3cc[c]cc3)cc2[nH]1 + [H]  473
C-H   C#Cc1nc2ccc(-c3ccccc3)[c]c2[nH]1 + [H]  476
N-H   C#CC1=Nc2ccc(-c3ccccc3)cc2[N]1 + [H]    408

**CN(C)C1CCC(B(O)O)CCNC1**

bond  radicals formed                   enthalpy of homolysis (kJ/mol)
C-N   [CH3] + C[N]C1CCC(B(O)O)CCNC1     320
C-N   C[N]C + OB(O)C1CC[CH]CNCC1        299
C-B   CN(C)C1CC[CH]CCNC1 + O[B]O        393
B-O   CN(C)C1CCC([B]O)CCNC1 + [OH]      619
C-H   [CH2]N(C)C1CCC(B(O)O)CCNC1 + [H]  388
C-H   CN(C)[C]1CCC(B(O)O)CCNC1 + [H]    367
C-H   CN(C)C1[CH]CC(B(O)O)CCNC1 + [H]   402
C-H   CN(C)C1C[CH]C(B(O)O)CCNC1 + [H]   393
C-H   CN(C)C1CC[C](B(O)O)CCNC1 + [H]    345
O-H   CN(C)C1CCC(B([O])O)CCNC1 + [H]    472
C-H   CN(C)C1CCC(B(O)O)[CH]CNC1 + [H]   402
C-H   CN(C)C1CCC(B(O)O)C[CH]NC1 + [H]   373
N-H   CN(C)C1CCC(B(O)O)CC[N]C1 + [H]    388
C-H   CN(C)C1[CH]NCCC(B(O)O)CC1 + [H]   382

**CC(C)CC(O)=CCl**

bond  radicals formed           enthalpy of homolysis (kJ/mol)
C-C   [CH3] + C[CH]CC(O)=CCl    374
C-C   C[CH]C + [CH2]C(O)=CCl    318
C-C   [CH2]C(C)C + O[C]=CCl     446
C-O   CC(C)C[C]=CCl + [OH]      463
C-Cl  [CH]=C(O)CC(C)C + [Cl]    413
C-H   [CH2]C(C)CC(O)=CCl + [H]  426
C-H   C[C](C)CC(O)=CCl + [H]    407
C-H   CC(C)[CH]C(O)=CCl + [H]   373
O-H   CC(C)CC([O])=CCl + [H]    352
C-H   CC(C)CC(O)=[C]Cl + [H]    478